**Geometry and vibrations of CS(=O)(=O)[C@@H]1CCC[C@@H](N)[C@@H]2O[C@]12N(O)C(=O)O, C9H16N2O6S (calculated, gas phase, Å, at the energy minimum)**

34
CS(=O)(=O)[C@@H]1CCC[C@@H](N)[C@@H]2O[C@]12N(O)C(=O)O
O 0.0854 1.7222 -0.1097
H -0.4812 -1.2831 2.4757
H -2.5254 -1.0417 0.9464
H 2.8609 -0.2463 -1.7154
C -1.0748 -0.3695 2.3729
H 1.5862 1.8714 2.4581
O 0.4854 2.0060 -2.8705
C -0.2469 0.8532 2.7355
O -1.7895 0.5745 -2.3041
C 1.4453 1.2148 -2.4504
H -2.1653 0.6682 0.8328
H -0.3429 -1.6204 -0.0575
C -1.0380 -1.9036 -2.7282
H -0.3865 1.6292 -2.6367
H 1.7251 -1.0212 2.1117
O -3.0812 -1.2736 -1.2965
H 2.2199 -0.1755 3.4166
H -1.6596 -1.9256 -3.6212
H -1.8828 -0.4585 3.0998
H -0.0254 -1.5917 -2.9558
C 1.1595 1.0641 0.5905
C 1.1323 0.9465 2.0920
C -1.7184 -0.3143 0.9924
S -1.8123 -0.7237 -1.6692
C -0.7784 -0.6227 -0.1688
O 2.6112 1.3436 -2.7342
H -0.0852 0.8669 3.8157
N 2.0721 -0.1218 2.4179
H -0.8124 1.7551 2.4902
H 2.1416 1.3431 0.2199
N 1.0134 0.1091 -1.6803
C 0.3399 0.3689 -0.4094
O 2.0907 -0.7744 -1.4287
H -1.0629 -2.8695 -2.2315

Vibrational wavenumbers, cm⁻¹: 37, 65, 90, 97, 107, 131, 158, 170, 183, 200, 229, 231, 257, 266, 290, 306, 322, 354, 360, 402, 425, 433, 464, 472, 502, 506, 534, 551, 602, 646, 678, 720, 741, 772, 776, 783, 803, 821, 866, 896, 915, 936, 966, 976, 990, 993, 1049, 1073, 1090, 1097, 1108, 1136, 1157, 1165, 1203, 1213, 1243, 1244, 1265, 1286, 1309, 1338, 1347, 1357, 1375, 1383, 1401, 1407, 1422, 1426, 1440, 1454, 1470, 1472, 1480, 1490, 1496, 1507, 1659, 1820, 3023, 3027, 3040, 3046, 3062, 3066, 3078, 3081, 3125, 3127, 3166, 3200, 3506, 3515, 3567, 3597
Zero-point energy: 715.6 kJ/mol
Entropy at 298.15 K (vibrations below 60 cm^-1 counted as 60): 553.5 J/(mol K)
Rotational constants (GHz): 0.483, 0.411, 0.275